Calculated geometry and vibrations (isolated molecules, Å, at the energy minimum)

O=C(Cc1[nH]cnc1/N=N/c1cncnc1)c1cccnc1, C14H11N7O:

Frequencies (harmonic, cm-1): 7, 21, 31, 41, 66, 87, 113, 128, 149, 168, 214, 252, 262, 298, 342, 361, 390, 392, 408, 417, 476, 518, 552, 591, 612, 613, 628, 631, 680, 688, 718, 723, 735, 764, 802, 820, 842, 870, 911, 939, 946, 958, 972, 990, 1002, 1016, 1019, 1029, 1046, 1054, 1065, 1101, 1125, 1131, 1156, 1196, 1204, 1219, 1226, 1242, 1269, 1274, 1297, 1324, 1348, 1366, 1381, 1396, 1433, 1443, 1450, 1467, 1488, 1506, 1528, 1536, 1596, 1607, 1616, 1624, 1639, 1725, 3062, 3171, 3172, 3179, 3185, 3198, 3202, 3204, 3216, 3268, 3622
Zero-point energy: 644 kJ/mol
Entropy at 298.15 K (vibrations below 60 cm^-1 counted as 60): 570.0 J/(mol K)
Rotational constants (GHz): 0.356, 0.209, 0.140

33
O=C(Cc1[nH]cnc1/N=N/c1cncnc1)c1cccnc1
O -1.2552 0.7312 -3.4507
C -0.6596 0.7985 -2.3910
C -1.4565 1.0288 -1.1132
C -2.1533 -0.2376 -0.7465
N -3.0365 -0.8209 -1.6106
C -3.5373 -1.9378 -1.0100
N -3.0482 -2.1052 0.1887
C -2.1708 -1.0613 0.3675
N -1.5000 -0.9895 1.5868
N -0.5593 -0.1541 1.6268
C 0.0723 -0.0875 2.8928
C -0.4458 -0.6072 4.0793
N 0.2072 -0.4887 5.2319
C 1.3785 0.1538 5.1846
N 1.9601 0.6945 4.1158
C 1.2929 0.5702 2.9684
C 0.8112 0.6196 -2.3233
C 1.5558 0.6152 -3.5035
C 2.9241 0.4378 -3.4184
C 3.4964 0.2613 -2.1593
N 2.8003 0.2438 -1.0217
C 1.4798 0.4234 -1.1153
H -0.8486 1.3622 -0.2819
H -2.1937 1.7975 -1.3499
H -3.2071 -0.4935 -2.5479
H -4.2519 -2.5796 -1.4942
H -1.4010 -1.1130 4.0874
H 1.9090 0.2496 6.1220
H 1.7446 0.9941 2.0792
H 1.0508 0.7528 -4.4491
H 3.5460 0.4345 -4.3011
H 4.5654 0.1249 -2.0607
H 0.9307 0.3821 -0.1828

C=CO[C@H](C#CC)/C=C/[N+](=O)[O-], C8H9NO3:

Frequencies (harmonic, cm-1): 6, 36, 53, 71, 102, 114, 149, 200, 206, 241, 252, 308, 337, 418, 492, 547, 586, 656, 696, 708, 776, 807, 846, 884, 934, 985, 986, 996, 1010, 1056, 1058, 1117, 1168, 1231, 1255, 1296, 1337, 1352, 1368, 1393, 1420, 1449, 1490, 1491, 1591, 1682, 1719, 2319, 3002, 3053, 3129, 3132, 3181, 3210, 3217, 3276, 3280
Zero-point energy: 417 kJ/mol
Entropy at 298.15 K (vibrations below 60 cm^-1 counted as 60): 482.8 J/(mol K)
Rotational constants (GHz): 1.279, 0.473, 0.369

21
C=CO[C@H](C#CC)/C=C/[N+](=O)[O-]
C -1.2975 -0.7110 2.6001
C -1.9671 -0.5363 1.4627
O -1.4652 -0.4711 0.1985
C -0.0716 -0.6778 0.0600
C 0.7198 0.4582 0.5478
C 1.3807 1.3975 0.9144
C 2.1658 2.5382 1.3718
C 0.2280 -0.9103 -1.3899
C -0.6959 -0.8648 -2.3378
N -0.3212 -1.0823 -3.7282
O -1.2286 -0.9782 -4.5437
O 0.8406 -1.3473 -3.9991
H -0.2238 -0.7878 2.6581
H -1.8618 -0.7560 3.5173
H -3.0408 -0.4275 1.4344
H 0.2099 -1.5776 0.6201
H 1.8528 2.8400 2.3692
H 3.2231 2.2833 1.4075
H 2.0399 3.3845 0.7000
H 1.2574 -1.1080 -1.6545
H -1.7444 -0.6658 -2.2088

O[C@H]1Cc2ccccc21, C8H8O:

Frequencies (harmonic, cm-1): 106, 175, 273, 328, 382, 417, 484, 510, 594, 639, 722, 755, 793, 817, 886, 910, 957, 999, 1002, 1019, 1081, 1103, 1128, 1162, 1170, 1201, 1222, 1242, 1284, 1309, 1359, 1431, 1476, 1494, 1496, 1643, 1646, 3062, 3099, 3120, 3178, 3189, 3199, 3205, 3824
Zero-point energy: 365 kJ/mol
Entropy at 298.15 K (vibrations below 60 cm^-1 counted as 60): 349.9 J/(mol K)
Rotational constants (GHz): 3.610, 1.380, 1.051

17
O[C@H]1Cc2ccccc21
O 2.6133 1.2061 -0.1851
C 1.4719 0.9446 0.5921
C 0.2133 1.8702 0.3855
C -0.5475 0.5940 0.0747
C -1.7965 0.0798 -0.2281
C -1.8528 -1.3016 -0.4321
C -0.7182 -2.1132 -0.3264
C 0.5332 -1.5863 0.0020
C 0.5732 -0.2167 0.1993
H 2.3730 1.0925 -1.1078
H 1.8116 0.9166 1.6252
H -0.1091 2.4328 1.2605
H 0.3355 2.5508 -0.4562
H -2.6840 0.6907 -0.3158
H -2.7982 -1.7618 -0.6840
H -0.8208 -3.1758 -0.4976
H 1.4020 -2.2228 0.0936

NNc1cnc2ccnnc2c1Cl, C7H6ClN5:

Frequencies (harmonic, cm-1): 68, 114, 128, 201, 209, 224, 266, 329, 370, 406, 423, 464, 536, 543, 574, 603, 662, 692, 704, 759, 818, 863, 869, 945, 963, 965, 992, 1037, 1059, 1121, 1174, 1188, 1259, 1305, 1324, 1357, 1395, 1430, 1440, 1500, 1524, 1589, 1617, 1648, 1696, 3204, 3206, 3219, 3485, 3551, 3594
Zero-point energy: 357 kJ/mol
Entropy at 298.15 K (vibrations below 60 cm^-1 counted as 60): 422.1 J/(mol K)
Rotational constants (GHz): 1.283, 0.573, 0.398

19
NNc1cnc2ccnnc2c1Cl
N -1.9802 2.9096 0.6759
N -2.0614 1.5081 0.8121
C -0.9503 0.7857 0.4187
C 0.3522 1.3768 0.4565
N 1.4636 0.7554 0.1643
C 1.3672 -0.5562 -0.2004
C 2.5107 -1.2908 -0.5234
C 2.3384 -2.6045 -0.8845
N 1.1307 -3.2162 -0.9444
N 0.0482 -2.5539 -0.6439
C 0.1404 -1.2497 -0.2747
C -1.0406 -0.5354 0.0471
Cl -2.5732 -1.3086 -0.0234
H -2.4170 3.2110 -0.1867
H -2.4687 3.3312 1.4519
H -2.9349 1.0810 0.5406
H 0.4201 2.4158 0.7456
H 3.4826 -0.8211 -0.4835
H 3.1721 -3.2382 -1.1478

O/N=C(\Nc1nc(F)no1)C(F)(F)F, C4H2F4N4O2:

Frequencies (harmonic, cm-1): 17, 58, 90, 97, 179, 190, 226, 227, 324, 364, 389, 401, 412, 475, 524, 539, 570, 604, 684, 696, 703, 728, 767, 795, 911, 942, 993, 1048, 1118, 1190, 1218, 1252, 1276, 1354, 1450, 1478, 1553, 1643, 1686, 1724, 3586, 3849
Zero-point energy: 229 kJ/mol
Entropy at 298.15 K (vibrations below 60 cm^-1 counted as 60): 454.9 J/(mol K)
Rotational constants (GHz): 1.173, 0.470, 0.356

16
O/N=C(\Nc1nc(F)no1)C(F)(F)F
O 1.5016 -2.5218 0.8474
N 0.1580 -2.4900 0.4691
C -0.1817 -1.2931 0.1705
N 0.7115 -0.2426 0.2402
C 0.5490 1.0783 -0.0292
N -0.4897 1.7393 -0.4342
C 0.0413 2.9870 -0.5002
F -0.6836 3.9974 -0.8794
N 1.2882 3.1422 -0.1767
O 1.6495 1.8135 0.1540
C -1.6218 -1.1030 -0.2632
F -2.2651 -2.2584 -0.2439
F -2.2537 -0.2656 0.5545
F -1.6814 -0.6186 -1.5004
H 1.6431 -3.4498 1.0464
H 1.6347 -0.5147 0.5450